**Isomers of C12H17N (computed, isolated molecules, 298.15 K, ±0.2 kcal/mol)**

{"isomer": "CC(C)(C)/C=C\\c1ccc(N)cc1", "delta_h_relative_to_the_lowest_isomer_listed_kcal_per_mol": 5.7}
{"isomer": "CC(C)(C)/C=C/c1ccc(N)cc1", "delta_h_relative_to_the_lowest_isomer_listed_kcal_per_mol": 0.0}